Calculated positions (Å), relaxed positions (Å), forces (eV/Å, ±0.009) and work on the way back, half of force times distance (eV), distorted molecules. Atoms in the order of the SMILES, hydrogens last

CC[C@H](C[SiH3])N=O

| atom | x (Å) | y (Å) | z (Å) | x0 (Å) | y0 (Å) | z0 (Å) | Fx (eV/Å) | Fy (eV/Å) | Fz (eV/Å) | work (eV) |
| --- | --- | --- | --- | --- | --- | --- | --- | --- | --- | --- |
| C1 | -1.39 | 1.60 | 1.23 | -1.35 | 1.60 | 1.23 | 3.00 | -0.18 | 0.55 | 0.06 |
| C2 | -0.91 | 0.25 | 0.60 | -0.93 | 0.28 | 0.61 | -1.02 | 1.74 | 0.13 | 0.04 |
| C3 | 0.55 | 0.23 | 0.28 | 0.55 | 0.24 | 0.27 | 0.39 | 0.52 | -0.62 | 0.01 |
| C4 | 0.99 | -1.09 | -0.36 | 1.00 | -1.09 | -0.34 | -0.91 | -0.83 | 0.66 | 0.00 |
| Si5 | 0.25 | -1.44 | -2.08 | 0.29 | -1.44 | -2.05 | 3.21 | 1.03 | 0.11 | 0.07 |
| N6 | 1.30 | 0.35 | 1.57 | 1.30 | 0.35 | 1.56 | 0.29 | 0.27 | -0.21 | 0.00 |
| O7 | 2.17 | 1.20 | 1.54 | 2.16 | 1.20 | 1.55 | -0.33 | -0.34 | 0.04 | 0.00 |
| H8 | -0.82 | 1.75 | 2.22 | -0.84 | 1.77 | 2.18 | -0.90 | 0.06 | -1.47 | 0.04 |
| H9 | -1.15 | 2.44 | 0.54 | -1.13 | 2.43 | 0.57 | 0.03 | -0.36 | 0.43 | 0.01 |
| H10 | -2.41 | 1.63 | 1.42 | -2.42 | 1.61 | 1.43 | -1.49 | -0.19 | 0.29 | 0.01 |
| H11 | -1.14 | -0.53 | 1.28 | -1.15 | -0.55 | 1.29 | -0.17 | -0.80 | 0.55 | 0.01 |
| H12 | -1.50 | 0.10 | -0.30 | -1.50 | 0.10 | -0.30 | 0.06 | -0.23 | -0.26 | 0.00 |
| H13 | 0.84 | 1.09 | -0.37 | 0.84 | 1.08 | -0.36 | -0.12 | -0.54 | 0.45 | 0.00 |
| H14 | 2.06 | -1.08 | -0.45 | 2.09 | -1.08 | -0.44 | 0.76 | -0.12 | -0.15 | 0.01 |
| H15 | 0.74 | -1.95 | 0.33 | 0.75 | -1.91 | 0.33 | 0.25 | 0.89 | -0.70 | 0.02 |
| H16 | 0.94 | -2.60 | -2.65 | 0.96 | -2.63 | -2.61 | 0.08 | -0.22 | -0.06 | 0.00 |
| H17 | -1.07 | -1.70 | -2.00 | -1.16 | -1.69 | -1.99 | -2.93 | -0.49 | 0.11 | 0.13 |
| H18 | 0.54 | -0.27 | -2.95 | 0.54 | -0.28 | -2.93 | -0.21 | -0.20 | 0.16 | 0.00 |

Sum of the work: 0.41 eV. Energy above the relaxed shape: 0.39 eV

C=C[C@H](OC/C=C\[C@@H]1CO1)C(=O)O

| atom | x (Å) | y (Å) | z (Å) | x0 (Å) | y0 (Å) | z0 (Å) | Fx (eV/Å) | Fy (eV/Å) | Fz (eV/Å) | work (eV) |
| --- | --- | --- | --- | --- | --- | --- | --- | --- | --- | --- |
| C1 | -3.32 | 1.13 | 0.65 | -3.32 | 1.13 | 0.68 | -1.31 | 1.45 | 2.13 | 0.03 |
| C2 | -2.60 | 0.43 | -0.17 | -2.59 | 0.43 | -0.18 | 1.25 | -1.25 | -1.53 | 0.01 |
| C3 | -1.08 | 0.46 | -0.24 | -1.09 | 0.47 | -0.24 | -1.12 | -0.31 | 0.00 | 0.00 |
| O4 | -0.62 | 1.41 | 0.67 | -0.60 | 1.41 | 0.68 | 1.32 | -0.36 | 0.24 | 0.01 |
| C5 | 0.82 | 1.23 | 0.94 | 0.80 | 1.24 | 0.96 | -1.23 | 0.41 | 0.91 | 0.02 |
| C6 | 1.09 | -0.01 | 1.70 | 1.08 | -0.04 | 1.69 | 1.12 | -2.68 | -1.11 | 0.04 |
| C7 | 1.64 | -1.17 | 1.17 | 1.63 | -1.13 | 1.15 | -0.81 | 2.99 | -0.57 | 0.07 |
| C8 | 2.07 | -1.29 | -0.26 | 2.06 | -1.30 | -0.25 | -0.38 | -1.09 | 0.66 | 0.01 |
| C9 | 1.85 | -2.59 | -0.92 | 1.88 | -2.59 | -0.92 | 0.73 | 0.02 | 1.40 | 0.01 |
| O10 | 3.17 | -2.18 | -0.45 | 3.16 | -2.20 | -0.44 | -0.59 | -0.29 | -0.14 | 0.01 |
| C11 | -0.67 | 0.84 | -1.66 | -0.68 | 0.84 | -1.67 | -0.18 | -1.70 | -0.80 | 0.00 |
| O12 | -0.57 | 0.04 | -2.58 | -0.59 | 0.04 | -2.56 | -0.09 | 0.88 | 1.15 | 0.01 |
| O13 | -0.47 | 2.12 | -1.81 | -0.44 | 2.15 | -1.86 | 0.72 | 0.09 | -3.13 | 0.09 |
| H14 | -4.43 | 1.05 | 0.68 | -4.40 | 1.06 | 0.67 | 1.04 | 0.06 | -0.15 | 0.02 |
| H15 | -2.86 | 1.80 | 1.42 | -2.86 | 1.79 | 1.40 | -0.49 | -0.70 | -0.94 | 0.01 |
| H16 | -3.04 | -0.25 | -0.91 | -3.06 | -0.23 | -0.91 | 0.00 | 0.18 | 0.20 | 0.00 |
| H17 | -0.68 | -0.55 | -0.06 | -0.69 | -0.53 | -0.05 | -0.05 | 0.20 | 0.12 | 0.00 |
| H18 | 1.39 | 1.29 | 0.03 | 1.37 | 1.30 | 0.03 | 0.19 | 0.09 | -0.51 | 0.00 |
| H19 | 1.02 | 2.07 | 1.58 | 1.07 | 2.09 | 1.57 | 0.36 | 0.43 | 0.01 | 0.01 |
| H20 | 0.82 | -0.08 | 2.73 | 0.77 | -0.07 | 2.73 | -0.33 | 0.30 | 0.54 | 0.01 |
| H21 | 1.76 | -2.03 | 1.77 | 1.78 | -2.01 | 1.77 | 0.17 | -0.63 | 0.46 | 0.00 |
| H22 | 2.08 | -0.42 | -0.89 | 2.10 | -0.42 | -0.88 | 0.00 | 0.25 | -0.05 | 0.00 |
| H23 | 1.39 | -3.44 | -0.37 | 1.42 | -3.41 | -0.37 | 0.38 | 0.72 | -0.33 | 0.02 |
| H24 | 1.79 | -2.61 | -1.97 | 1.76 | -2.61 | -1.99 | -0.27 | -0.09 | -1.02 | 0.01 |
| H25 | -0.59 | 2.59 | -1.02 | -0.56 | 2.58 | -1.00 | -0.42 | 1.01 | 2.45 | 0.01 |

Sum of the work: 0.43 eV. Energy above the relaxed shape: 0.42 eV

CP(C)CC(=O)OO[N+](=O)[O-]

| atom | x (Å) | y (Å) | z (Å) | x0 (Å) | y0 (Å) | z0 (Å) | Fx (eV/Å) | Fy (eV/Å) | Fz (eV/Å) | work (eV) |
| --- | --- | --- | --- | --- | --- | --- | --- | --- | --- | --- |
| C1 | -1.19 | 1.40 | -0.91 | -1.13 | 1.40 | -1.01 | -2.03 | 0.56 | -8.36 | 0.36 |
| P2 | -0.88 | -0.26 | -1.83 | -0.85 | -0.25 | -1.77 | -0.92 | 0.50 | 2.52 | 0.06 |
| C3 | 0.95 | -0.33 | -1.89 | 0.98 | -0.25 | -1.89 | -1.93 | 2.57 | 7.42 | 0.07 |
| C4 | -1.20 | -1.30 | -0.24 | -1.11 | -1.37 | -0.29 | 14.95 | -2.54 | -6.17 | 0.92 |
| C5 | -0.23 | -1.19 | 0.96 | -0.15 | -1.18 | 0.83 | 4.98 | -2.78 | -3.35 | 0.40 |
| O6 | 0.93 | -1.75 | 1.03 | 0.91 | -1.68 | 0.99 | -5.24 | 2.35 | 0.34 | 0.13 |
| O7 | -0.75 | -0.23 | 1.65 | -0.69 | -0.24 | 1.73 | 1.09 | 0.83 | 3.07 | 0.15 |
| O8 | 0.23 | -0.05 | 2.90 | 0.13 | -0.14 | 2.87 | -3.56 | -2.40 | 1.58 | 0.26 |
| N9 | 1.30 | 0.63 | 2.63 | 1.28 | 0.75 | 2.58 | -1.02 | 3.50 | -7.37 | 0.40 |
| O10 | 1.26 | 1.05 | 1.38 | 1.32 | 1.24 | 1.49 | 2.13 | -0.62 | 3.97 | 0.22 |
| O11 | 1.97 | 0.89 | 3.55 | 1.97 | 0.83 | 3.54 | 1.58 | 0.02 | 1.15 | -0.01 |
| H12 | -2.23 | 1.54 | -0.77 | -2.18 | 1.49 | -0.72 | -0.83 | -0.28 | 1.05 | 0.01 |
| H13 | -0.51 | 1.53 | -0.23 | -0.50 | 1.59 | -0.15 | 3.32 | 0.91 | 4.41 | 0.22 |
| H14 | -1.04 | 2.25 | -1.77 | -0.93 | 2.15 | -1.77 | 0.09 | -1.80 | 1.85 | 0.09 |
| H15 | 1.26 | -1.23 | -2.09 | 1.33 | -1.24 | -2.14 | 1.68 | -4.85 | -1.13 | 0.11 |
| H16 | 1.48 | 0.06 | -0.88 | 1.47 | 0.08 | -0.97 | -1.26 | -0.93 | -2.29 | 0.10 |
| H17 | 1.13 | 0.30 | -2.60 | 1.26 | 0.43 | -2.70 | 1.63 | 3.60 | -4.24 | 0.55 |
| H18 | -2.00 | -1.34 | 0.08 | -2.14 | -1.22 | 0.04 | -14.09 | -0.12 | 4.82 | 0.88 |
| H19 | -0.93 | -2.36 | -0.64 | -0.99 | -2.39 | -0.65 | -0.58 | 1.46 | 0.74 | -0.01 |

Sum of the work: 4.94 eV. Energy above the relaxed shape: 4.85 eV

C=C(C)[C@H](CP(C)C)N=O

| atom | x (Å) | y (Å) | z (Å) | x0 (Å) | y0 (Å) | z0 (Å) | Fx (eV/Å) | Fy (eV/Å) | Fz (eV/Å) | work (eV) |
| --- | --- | --- | --- | --- | --- | --- | --- | --- | --- | --- |
| C1 | -2.09 | -0.89 | -1.61 | -2.08 | -0.90 | -1.61 | -1.53 | -1.48 | -0.30 | 0.00 |
| C2 | -1.13 | -0.05 | -1.38 | -1.05 | -0.05 | -1.54 | 3.22 | 3.58 | -1.73 | 0.27 |
| C3 | -1.17 | 1.57 | -1.89 | -1.17 | 1.40 | -1.87 | -1.10 | -5.43 | 6.58 | 0.53 |
| C4 | 0.28 | -0.55 | -1.04 | 0.30 | -0.56 | -1.11 | -1.83 | 0.12 | -1.10 | 0.02 |
| C5 | 0.91 | 0.29 | -0.03 | 0.98 | 0.28 | -0.03 | 0.83 | 0.69 | 1.40 | 0.03 |
| P6 | -0.08 | 0.38 | 1.61 | -0.06 | 0.50 | 1.48 | 0.53 | 5.92 | -3.70 | 0.60 |
| C7 | -0.12 | -1.23 | 2.01 | -0.09 | -1.24 | 2.07 | 6.20 | -0.10 | 4.29 | 0.22 |
| C8 | 1.23 | 1.28 | 2.60 | 1.25 | 1.16 | 2.58 | 0.99 | -11.27 | -3.46 | 0.72 |
| N9 | 1.29 | -0.37 | -2.28 | 1.20 | -0.49 | -2.31 | -0.78 | -3.70 | 1.17 | 0.24 |
| O10 | 1.77 | -1.49 | -2.50 | 1.78 | -1.52 | -2.52 | -0.30 | 2.34 | -0.28 | -0.03 |
| H11 | -1.90 | -1.94 | -1.42 | -1.97 | -1.95 | -1.37 | -0.37 | -0.05 | -0.04 | 0.01 |
| H12 | -3.03 | -0.57 | -2.03 | -3.06 | -0.56 | -1.92 | -0.18 | -0.14 | 0.16 | 0.01 |
| H13 | -0.43 | 1.61 | -2.49 | -0.40 | 1.70 | -2.59 | 4.83 | 0.84 | -4.40 | 0.33 |
| H14 | -1.02 | 2.06 | -0.98 | -1.04 | 2.02 | -0.98 | 0.07 | 1.27 | 0.88 | -0.03 |
| H15 | -2.09 | 1.61 | -2.24 | -2.15 | 1.62 | -2.30 | -4.08 | 0.98 | -1.95 | 0.19 |
| H16 | 0.22 | -1.60 | -0.69 | 0.24 | -1.61 | -0.81 | 0.36 | 0.41 | -0.87 | 0.05 |
| H17 | 1.29 | 1.17 | -0.53 | 1.21 | 1.27 | -0.43 | -0.80 | 1.11 | 0.31 | 0.10 |
| H18 | 1.87 | -0.16 | 0.10 | 1.93 | -0.20 | 0.23 | 0.96 | -0.77 | 1.10 | 0.12 |
| H19 | -0.48 | -1.11 | 2.97 | -0.46 | -1.25 | 3.10 | -1.17 | -0.43 | 2.40 | 0.17 |
| H20 | 0.88 | -1.68 | 2.20 | 0.90 | -1.70 | 2.04 | -0.54 | -0.22 | -0.68 | 0.05 |
| H21 | -0.75 | -1.74 | 1.51 | -0.78 | -1.83 | 1.47 | -4.12 | -3.71 | -3.63 | 0.30 |
| H22 | 0.93 | 1.23 | 3.49 | 0.86 | 1.26 | 3.59 | -2.32 | 0.55 | 7.39 | 0.46 |
| H23 | 1.52 | 2.07 | 2.24 | 1.55 | 2.15 | 2.24 | 2.34 | 8.31 | -3.56 | 0.37 |
| H24 | 2.14 | 0.56 | 2.58 | 2.13 | 0.52 | 2.60 | -1.19 | 1.17 | 0.00 | -0.02 |

Sum of the work: 4.71 eV. Energy above the relaxed shape: 4.55 eV

O=C(CO)CC(F)(F)F

| atom | x (Å) | y (Å) | z (Å) | x0 (Å) | y0 (Å) | z0 (Å) | Fx (eV/Å) | Fy (eV/Å) | Fz (eV/Å) | work (eV) |
| --- | --- | --- | --- | --- | --- | --- | --- | --- | --- | --- |
| O1 | -0.58 | -1.14 | -1.62 | -0.53 | -1.12 | -1.69 | -0.39 | -2.23 | -4.72 | 0.13 |
| C2 | -0.31 | -0.42 | -0.75 | -0.38 | -0.46 | -0.69 | -4.24 | -4.85 | 5.01 | 0.40 |
| C3 | -1.09 | -0.99 | 0.59 | -1.06 | -0.86 | 0.59 | 9.20 | 15.95 | 5.20 | 1.17 |
| O4 | -1.71 | -1.93 | 0.35 | -1.87 | -1.99 | 0.40 | -8.53 | -11.91 | -0.81 | 1.02 |
| C5 | 0.47 | 0.67 | -0.81 | 0.45 | 0.82 | -0.75 | 4.33 | 8.34 | -3.87 | 0.47 |
| C6 | 1.30 | 0.97 | 0.33 | 1.34 | 1.06 | 0.43 | 1.28 | 1.64 | 5.48 | 0.37 |
| F7 | 2.12 | 0.01 | 0.68 | 2.14 | 0.01 | 0.67 | 0.57 | -1.44 | -0.53 | 0.01 |
| F8 | 2.05 | 2.08 | 0.33 | 2.13 | 2.12 | 0.22 | 0.45 | 0.52 | -2.33 | 0.16 |
| F9 | 0.62 | 1.26 | 1.51 | 0.65 | 1.30 | 1.55 | -1.26 | -1.04 | -0.87 | -0.06 |
| H10 | -1.73 | 0.09 | 1.02 | -1.66 | -0.01 | 0.95 | 1.23 | -2.60 | -1.18 | 0.21 |
| H11 | -0.29 | -1.06 | 1.49 | -0.30 | -1.05 | 1.35 | -1.36 | 0.02 | -1.77 | 0.13 |
| H12 | -1.73 | -2.31 | -0.50 | -1.74 | -2.25 | -0.52 | 0.39 | -0.03 | -1.78 | 0.01 |
| H13 | 1.31 | 0.74 | -1.78 | 1.06 | 0.78 | -1.65 | -2.79 | -0.45 | 2.53 | 0.50 |
| H14 | -0.20 | 1.65 | -0.85 | -0.23 | 1.67 | -0.83 | 1.12 | -1.93 | -0.38 | -0.04 |

Sum of the work: 4.49 eV. Energy above the relaxed shape: 4.23 eV